**Isomers of C10H17N3, computed (gas phase, 298.15 K, ±2 kJ/mol)**

isomer,enthalpy above the lowest of these (kJ/mol)
CN(c1cnc[nH]1)C1CCCCC1,0.0
C[C@H](c1cc[nH]c1)[C@@H]1CCNCN1,18.2
C[C@H]1CCC[C@@H]1[C@H](C)c1cnn[nH]1,46.7
CCc1ncc(C(C)(C)CC)nn1,50.6